Calculated conformers (gas phase, atoms numbered as in the SMILES, hydrogens last, machine-learned potential, ±0.4 kJ/mol):

**NCCN(C=O)Cc1ccco1**

conformer: shape, relative energy (kJ/mol)
- 1: H13-N1-C2-C3 68°; N1-C2-C3-N4 -52°; C2-C3-N4-C5 95°; C3-N4-C5-O6 -1°; C3-N4-C7-C8 63°, 0.00
- 2: H13-N1-C2-C3 -65°; N1-C2-C3-N4 62°; C2-C3-N4-C5 -113°; C3-N4-C5-O6 -175°; C3-N4-C7-C8 80°, 2.91
- 3: H13-N1-C2-C3 53°; N1-C2-C3-N4 47°; C2-C3-N4-C5 -99°; C3-N4-C5-O6 -6°; C3-N4-C7-C8 59°, 6.29
- 4: H13-N1-C2-C3 -75°; N1-C2-C3-N4 -180°; C2-C3-N4-C5 85°; C3-N4-C5-O6 -170°; C3-N4-C7-C8 76°, 8.16
- 5: H13-N1-C2-C3 56°; N1-C2-C3-N4 -179°; C2-C3-N4-C5 84°; C3-N4-C5-O6 -171°; C3-N4-C7-C8 75°, 8.91

**CC(=O)N[C@@]1(F)CCCC[C@@H]1S(C)(=O)=O**

- 1: C1-C2-N4-C5 172°; C2-N4-C5-F6 -65°; C10-C11-S12-C13 -68°; N4 on C5 equatorial; F6 on C5 axial; S12 on C11 equatorial; hydrogen bond N4-H···O15 1.92 Å, 0.00
- 2: C1-C2-N4-C5 -163°; C2-N4-C5-F6 173°; C10-C11-S12-C13 -53°; N4 on C5 equatorial; F6 on C5 axial; S12 on C11 equatorial, 5.60
- 3: C1-C2-N4-C5 -164°; C2-N4-C5-F6 169°; C10-C11-S12-C13 81°; N4 on C5 equatorial; F6 on C5 axial; S12 on C11 equatorial, 10.84
- 4: C1-C2-N4-C5 166°; C2-N4-C5-F6 -67°; C10-C11-S12-C13 69°; N4 on C5 equatorial; F6 on C5 axial; S12 on C11 equatorial; hydrogen bond N4-H···O15 1.90 Å, 15.70
- 5: C1-C2-N4-C5 -175°; C2-N4-C5-F6 177°; C10-C11-S12-C13 126°; N4 on C5 equatorial; F6 on C5 axial; S12 on C11 equatorial, 15.99

**COC(=O)CC(C)(C)C(F)(F)F**

- 1: C1-O2-C3-O4 0°; O2-C3-C5-C6 180°; C3-C5-C6-C7 63°; C5-C6-C9-F10 -60°, 0.00
- 2: C1-O2-C3-O4 -1°; O2-C3-C5-C6 -103°; C3-C5-C6-C7 -70°; C5-C6-C9-F10 177°, 0.82
- 3: C1-O2-C3-O4 3°; O2-C3-C5-C6 111°; C3-C5-C6-C7 -180°; C5-C6-C9-F10 -176°, 3.36
- 4: C1-O2-C3-O4 -2°; O2-C3-C5-C6 -68°; C3-C5-C6-C7 66°; C5-C6-C9-F10 -176°, 8.18

**O=C/C=C/C=C/C=C\c1cccs1**

- 1: O1-C2-C3-C4 180°; C3-C4-C5-C6 -180°; C5-C6-C7-C8 -175°; C7-C8-C9-C10 34°, 0.00
- 2: O1-C2-C3-C4 0°; C3-C4-C5-C6 180°; C5-C6-C7-C8 180°; C7-C8-C9-C10 180°, 4.43
- 3: O1-C2-C3-C4 -1°; C3-C4-C5-C6 -180°; C5-C6-C7-C8 -174°; C7-C8-C9-C10 33°, 7.34

**O=C/C=C/C=C\C=C/c1cccs1**

- 1: O1-C2-C3-C4 180°; C3-C4-C5-C6 -179°; C5-C6-C7-C8 -171°; C7-C8-C9-C10 33°, 0.00
- 2: O1-C2-C3-C4 -1°; C3-C4-C5-C6 179°; C5-C6-C7-C8 172°; C7-C8-C9-C10 -33°, 7.00
- 3: O1-C2-C3-C4 -178°; C3-C4-C5-C6 -172°; C5-C6-C7-C8 50°; C7-C8-C9-C10 28°, 11.08

**O=C/C=C/C=C\C=C\c1cccs1**

- 1: O1-C2-C3-C4 -180°; C3-C4-C5-C6 180°; C5-C6-C7-C8 -180°; C7-C8-C9-C10 -180°, 0.00
- 2: O1-C2-C3-C4 180°; C3-C4-C5-C6 -180°; C5-C6-C7-C8 -180°; C7-C8-C9-C10 0°, 4.82
- 3: O1-C2-C3-C4 0°; C3-C4-C5-C6 180°; C5-C6-C7-C8 180°; C7-C8-C9-C10 180°, 7.20
- 4: O1-C2-C3-C4 0°; C3-C4-C5-C6 -180°; C5-C6-C7-C8 -180°; C7-C8-C9-C10 0°, 11.10
- 5: O1-C2-C3-C4 180°; C3-C4-C5-C6 35°; C5-C6-C7-C8 -176°; C7-C8-C9-C10 179°, 13.59